Bond lengths and angles, computed (isolated molecules, atoms numbered as in the SMILES, hydrogens last)

**C1CCCSCCC1**

bond: length (Å)
C1-C2: 1.533
C2-C3: 1.525
C3-C4: 1.521
C4-S5: 1.815
S5-C6: 1.815
C6-C7: 1.526
C7-C8: 1.529
C8-C1: 1.538
C1-H9: 1.088
C1-H10: 1.091
C2-H11: 1.093
C2-H12: 1.093
C3-H13: 1.091
C3-H14: 1.094
C4-H15: 1.091
C4-H16: 1.090
C6-H17: 1.090
C6-H18: 1.090
C7-H19: 1.093
C7-H20: 1.094
C8-H21: 1.094
C8-H22: 1.091

angle: value (degrees)
C2-C1-C8: 115.0
C1-C2-C3: 117.2
C2-C3-C4: 117.1
C3-C4-S5: 117.3
C4-S5-C6: 102.6
S5-C6-C7: 115.1
C6-C7-C8: 118.0
C7-C8-C1: 115.5

**C1CCN[C@@H](/N=N/c2nnon2)CC1**

bond: length (Å)
C1-C2: 1.523
C2-C3: 1.523
C3-N4: 1.462
N4-C5: 1.442
C5-N6: 1.481
N6=N7: 1.246
N7-C8: 1.407
C8:N9: 1.383
N9:N10: 1.248
N10:O11: 1.415
O11:N12: 1.343
C5-C13: 1.520
C13-C14: 1.529
C14-C1: 1.526
N12:C8: 1.300
C1-H15: 1.091
C1-H16: 1.095
C2-H17: 1.093
C2-H18: 1.092
C3-H19: 1.097
C3-H20: 1.090
N4-H21: 1.009
C5-H22: 1.097
C13-H23: 1.092
C13-H24: 1.092
C14-H25: 1.091
C14-H26: 1.091

angle: value (degrees)
C2-C1-C14: 114.9
C1-C2-C3: 114.6
C2-C3-N4: 111.9
C3-N4-C5: 118.4
N4-C5-N6: 104.1
N4-C5-C13: 114.3
N6-C5-C13: 107.4
C5-N6-N7: 110.8
N6-N7-C8: 112.6
N7-C8-N9: 127.5
N7-C8-N12: 120.6
N9-C8-N12: 111.9
C8-N9-N10: 107.2
N9-N10-O11: 107.9

**C1CCN[C@@H](N[C@@H]2O[C@@H]3COCN[C@H]3O2)CC1**

bond: length (Å)
C1-C2: 1.530
C2-C3: 1.531
C3-N4: 1.454
N4-C5: 1.461
C5-N6: 1.456
N6-C7: 1.406
C7-O8: 1.422
O8-C9: 1.412
C9-C10: 1.510
C10-O11: 1.427
O11-C12: 1.430
C12-N13: 1.452
N13-C14: 1.439
C14-O15: 1.405
C5-C16: 1.523
C16-C17: 1.526
C17-C1: 1.530
O15-C7: 1.456
C14-C9: 1.503
C1-H18: 1.091
C1-H19: 1.091
C2-H20: 1.091
C2-H21: 1.093
C3-H22: 1.102
C3-H23: 1.091
N4-H24: 1.010
C5-H25: 1.101
N6-H26: 1.008
C7-H27: 1.092
C9-H28: 1.097
C10-H29: 1.086
C10-H30: 1.096
C12-H31: 1.094
C12-H32: 1.084
N13-H33: 1.015
C14-H34: 1.099
C16-H35: 1.092
C16-H36: 1.094
C17-H37: 1.092
C17-H38: 1.095

angle: value (degrees)
C2-C1-C17: 112.7
C1-C2-C3: 114.4
C2-C3-N4: 112.5
C3-N4-C5: 115.0
N4-C5-N6: 108.6
N4-C5-C16: 109.6
N6-C5-C16: 109.1
C5-N6-C7: 117.6
N6-C7-O8: 109.3
N6-C7-O15: 115.0
O8-C7-O15: 106.4
C7-O8-C9: 104.1
O8-C9-C10: 119.4
O8-C9-C14: 100.9